Calculated enthalpies of isomers (isolated molecules, 298.15 K)

C13H23N3Si (±3 kJ/mol)

| isomer | relative enthalpy (kJ/mol) |
| --- | --- |
| C=Cc1c(N(C)CNN)cccc1[Si](C)(C)C | 223.7 |
| C[Si](C)(C)C1(CCc2cnncn2)CCCC1 | 142.9 |
| C[Si](C)(CNc1ccccn1)[C@H]1CCCCN1 | 57.7 |
| C[Si](C)(C)[C@H]1CC[C@H](Cc2cnccn2)NC1 | 52.4 |
| CN(C)c1ncc2c(n1)[C@](C)([Si](C)(C)C)CC2 | 0.0 |

C12H23N6O3PS2 (±1.4 kJ/mol)

| isomer | relative enthalpy (kJ/mol) |
| --- | --- |
| CP(C)c1[nH]nnc1S(=O)(=O)[C@H]1CC[C@@H]2CS[C@@H](CN)O[C@]21NN | 16.4 |
| CP(C)c1[nH]nnc1S(=O)(=O)[C@H]1CC[C@H]2CS[C@H](CN)O[C@@]21NN | 11.0 |
| CP(C)c1[nH]nnc1S(=O)(=O)[C@H]1CC[C@H]2CS[C@H](CN)O[C@]21NN | 2.1 |
| CP(C)c1[nH]nnc1S(=O)(=O)[C@H]1CC[C@@H]2CS[C@H](CN)O[C@@]21NN | 0.0 |

C8H11ClO3 (±0.9 kJ/mol)

| isomer | relative enthalpy (kJ/mol) |
| --- | --- |
| CC(=O)O[C@H]1CC[C@@H](CCl)C1=O | 2.1 |
| CC(=O)O[C@H]1CC[C@H](CCl)C1=O | 0.0 |

C12H13N5O2 (±1.2 kJ/mol)

| isomer | relative enthalpy (kJ/mol) |
| --- | --- |
| O=[N+]([O-])[C@H]1CCN[C@@H]1Cc1ccc2ncnnc2c1 | 0.6 |
| O=[N+]([O-])[C@H]1CCN[C@H]1Cc1ccc2ncnnc2c1 | 0.0 |

C10H8Br2ClN5O3S (±1.3 kJ/mol)

| isomer | relative enthalpy (kJ/mol) |
| --- | --- |
| O=C(Nc1ncns1)[C@H]1c2c([nH]c(O)c2OCBr)N[C@@]1(Cl)Br | 5.5 |
| O=C(Nc1ncns1)[C@H]1c2c([nH]c(O)c2OCBr)N[C@]1(Cl)Br | 0.0 |

C9H12N8O2S (±4 kJ/mol)

| isomer | relative enthalpy (kJ/mol) |
| --- | --- |
| C[C@H](CNO)c1sncc1/N=N/c1nnnc(O)c1N | 228.5 |
| NS(=O)(=O)c1ncn(C[C@H]2CNCc3nncnc32)n1 | 0.0 |